## Tautomeric equilibria (computed, isolated molecules, 298.15 K, ±0.9 to 3 kJ/mol)

tautomer A,tautomer B,ΔH (A to B) (kJ/mol),ΔG (A to B) (kJ/mol),B at equilibrium (%)
CC(C)(C)CC(=O)Nc1cccc(C=O)c1,CC(C)(C)CC(O)=Nc1cccc(C=O)c1,45,46,<1
CC(C)(C)CC(=O)Nc1cccc(C=O)c1,CC(C)(C)C=C(O)Nc1cccc(C=O)c1,106,105,<1
O=[N+]([O-])c1cnc(Cc2ccccc2)nc1,[O-][N+](O)=C1C=NC(=Cc2ccccc2)N=C1,90,90,<1
O=[N+]([O-])c1cnc(Cc2ccccc2)nc1,O=[N+]([O-])C1=CNC(=Cc2ccccc2)N=C1,62,63,<1
O=[N+]([O-])c1cnc(Cc2ccccc2)nc1,O=[N+]([O-])C1C=NC(=Cc2ccccc2)N=C1,104,104,<1
N=CCO,NC=CO,3,2,27
N=CCO,NCC=O,-17,-20,>99
COC(=O)C1CCCC1Cl,COC(O)=C1CCCC1Cl,99,98,<1
O=C(O)CC(=O)CCc1ccccc1,O=C(O)CC(O)=CCc1ccccc1,37,37,<1
O=C(O)CC(=O)CCc1ccccc1,O=C(O)C=C(O)CCc1ccccc1,-10,-7,94
O=C(O)CC(=O)CCc1ccccc1,OC(O)=CC(O)=CCc1ccccc1,111,111,<1
COC(=O)CC=Cc1cccc(C(C)C)c1,COC(O)=CC=Cc1cccc(C(C)C)c1,87,90,<1
N#CCc1ccc(C=O)o1,N#CC=C1C=CC(C=O)O1,50,49,<1
N#CCc1ccc(C=O)o1,N#CC=c1ccc(=CO)o1,43,45,<1
O=C(O)C(=NO)c1snnc1O,O=NC(C(=O)O)c1snnc1O,89,82,<1
O=C(O)C(=NO)c1snnc1O,O=NC(C(=O)O)C1SN=NC1=O,134,126,<1
O=C(O)C(=NO)c1snnc1O,O=C(O)C(=NO)C1SN=NC1=O,51,47,<1
O=C(O)C(=NO)c1snnc1O,O=NC(C(=O)O)=C1SNN=C1O,68,67,<1
CC(=O)NCNC(=O)Cc1ccc(F)cc1,CC(=O)NCNC(O)=Cc1ccc(F)cc1,101,100,<1
CC(=O)NCNC(=O)Cc1ccc(F)cc1,C=C(O)NCN=C(O)Cc1ccc(F)cc1,167,170,<1
CC(=O)NCNC(=O)Cc1ccc(F)cc1,CC(O)=NCNC(O)=Cc1ccc(F)cc1,151,153,<1
CC(=O)NCNC(=O)Cc1ccc(F)cc1,C=C(O)NCNC(=O)Cc1ccc(F)cc1,115,116,<1
CC(=O)C=C=CCF,C=C(O)C=C=CCF,47,50,<1
CC(C)C1Oc2[nH]ncc2S1,CC(C)C1Oc2n[nH]cc2S1,-18,-18,>99
N#CC(=O)c1nc[nH]n1,N#CC(=O)c1ncn[nH]1,-3,-3,79
N#CC(=O)c1nc[nH]n1,N#CC(=O)c1nnc[nH]1,16,16,<1
N#CC(=O)c1nc[nH]n1,N#CC(=O)C1N=CN=N1,135,133,<1
N#CC(=O)c1nc[nH]n1,N#CC(O)=C1N=CN=N1,99,100,<1